## Computed geometry and vibrations (isolated molecules, Å, at the energy minimum)

### C[Si](C)(C)CC(=O)[C@@H](O)c1ccc(N)cc1, C12H19NO2Si

35
C[Si](C)(C)CC(=O)[C@@H](O)c1ccc(N)cc1
C 3.054 1.409 2.069
Si 2.443 1.375 0.308
C 3.856 1.188 -0.888
C 1.474 2.925 -0.070
C 1.306 -0.138 0.132
C 0.662 -0.157 -1.206
O 1.236 -0.523 -2.217
C -0.774 0.357 -1.328
O -1.104 0.481 -2.685
C -1.710 -0.578 -0.597
C -2.290 -0.220 0.614
C -3.128 -1.095 1.295
C -3.407 -2.355 0.766
N -4.205 -3.263 1.465
C -2.825 -2.717 -0.453
C -1.989 -1.838 -1.122
H 2.229 1.514 2.775
H 3.735 2.248 2.224
H 3.594 0.494 2.316
H 3.486 1.071 -1.907
H 4.455 0.308 -0.651
H 4.511 2.060 -0.858
H 1.096 2.924 -1.094
H 2.110 3.804 0.044
H 0.623 3.043 0.603
H 0.557 -0.126 0.925
H 1.934 -1.023 0.243
H -0.817 1.339 -0.842
H -0.335 0.134 -3.163
H -2.098 0.761 1.031
H -3.575 -0.797 2.235
H -4.862 -2.837 2.097
H -4.653 -3.950 0.883
H -3.033 -3.692 -0.872
H -1.557 -2.126 -2.071

Harmonic vibrations (cm^-1): 18, 30, 31, 58, 73, 111, 144, 147, 161, 172, 176, 192, 200, 220, 225, 255, 280, 295, 329, 370, 396, 415, 435, 495, 515, 566, 568, 625, 634, 650, 669, 680, 698, 707, 709, 727, 742, 772, 816, 829, 837, 837, 862, 873, 876, 887, 900, 953, 974, 1032, 1062, 1090, 1126, 1138, 1145, 1195, 1224, 1231, 1271, 1291, 1293, 1300, 1305, 1316, 1355, 1371, 1435, 1456, 1457, 1459, 1461, 1469, 1472, 1474, 1478, 1558, 1636, 1657, 1674, 1736, 3014, 3024, 3028, 3030, 3053, 3107, 3108, 3111, 3113, 3114, 3117, 3121, 3161, 3172, 3180, 3193, 3567, 3669, 3676
Zero-point energy: 759 kJ/mol
Entropy at 298.15 K (vibrations below 60 cm^-1 counted as 60): 585.3 J/(mol K)
Rotational constants (GHz): 0.859, 0.238, 0.214

### CSCOC(=O)OCN(C)C, C6H13NO3S

24
CSCOC(=O)OCN(C)C
C -2.479 -3.125 -0.362
S -3.144 -2.149 -1.722
C -2.564 -0.549 -1.210
O -1.132 -0.500 -1.329
C -0.597 0.647 -0.897
O -1.221 1.578 -0.454
O 0.720 0.567 -1.049
C 1.498 1.710 -0.546
N 2.081 1.476 0.717
C 3.033 0.378 0.724
C 1.121 1.372 1.803
H -2.783 -4.154 -0.530
H -1.394 -3.068 -0.352
H -2.885 -2.782 0.587
H -2.842 -0.342 -0.179
H -3.015 0.197 -1.861
H 0.834 2.566 -0.509
H 2.273 1.834 -1.296
H 2.550 -0.597 0.591
H 3.564 0.374 1.674
H 3.757 0.518 -0.076
H 1.655 1.403 2.751
H 0.545 0.439 1.766
H 0.426 2.206 1.759

Harmonic vibrations (cm^-1): 21, 41, 65, 82, 88, 142, 158, 181, 224, 238, 252, 266, 300, 338, 397, 455, 484, 630, 704, 735, 805, 821, 855, 877, 903, 969, 982, 1031, 1058, 1078, 1098, 1113, 1126, 1192, 1261, 1263, 1282, 1347, 1360, 1373, 1383, 1424, 1448, 1470, 1474, 1486, 1488, 1495, 1501, 1510, 1514, 1532, 1786, 2976, 2994, 3050, 3073, 3085, 3086, 3104, 3128, 3137, 3141, 3142, 3156, 3176
Zero-point energy: 522 kJ/mol
Entropy at 298.15 K (vibrations below 60 cm^-1 counted as 60): 486.3 J/(mol K)
Rotational constants (GHz): 1.999, 0.398, 0.375

### CNN(CP(C)C)c1nccnn1, C7H14N5P

27
CNN(CP(C)C)c1nccnn1
C 1.812 -2.219 0.742
N 1.335 -0.853 0.966
N 0.169 -0.610 0.212
C -1.089 -0.754 0.916
P -1.768 0.730 1.807
C -1.619 2.006 0.499
C -0.333 1.211 2.844
C 0.258 -0.341 -1.111
N -0.893 -0.207 -1.807
C -0.724 0.072 -3.083
C 0.546 0.217 -3.641
N 1.637 0.078 -2.896
N 1.507 -0.206 -1.612
H 1.070 -2.917 1.125
H 2.731 -2.350 1.309
H 2.004 -2.433 -0.311
H 2.034 -0.211 0.611
H -1.849 -1.078 0.208
H -0.960 -1.542 1.659
H -0.612 2.049 0.079
H -1.854 2.975 0.939
H -2.330 1.808 -0.300
H -0.140 0.442 3.589
H -0.587 2.135 3.365
H 0.572 1.365 2.259
H -1.617 0.186 -3.685
H 0.700 0.448 -4.683

Harmonic vibrations (cm^-1): 33, 48, 78, 88, 111, 147, 173, 193, 208, 215, 228, 265, 280, 331, 389, 401, 424, 531, 559, 612, 647, 659, 720, 727, 764, 788, 811, 834, 855, 865, 915, 928, 970, 993, 998, 1025, 1053, 1092, 1126, 1158, 1170, 1199, 1274, 1299, 1316, 1317, 1336, 1376, 1429, 1432, 1448, 1458, 1465, 1474, 1478, 1495, 1510, 1520, 1565, 1570, 1603, 3026, 3027, 3037, 3059, 3106, 3111, 3124, 3129, 3133, 3134, 3135, 3171, 3220, 3504
Zero-point energy: 580 kJ/mol
Entropy at 298.15 K (vibrations below 60 cm^-1 counted as 60): 498.1 J/(mol K)
Rotational constants (GHz): 1.079, 0.529, 0.410

### CC(=O)N[C@@]1(NN)CNC[C@@]1(Cl)/C=N\[C@H]1CC[C@H](C(C)=O)C1, C14H24ClN5O2

46
CC(=O)N[C@@]1(NN)CNC[C@@]1(Cl)/C=N\[C@H]1CC[C@H](C(C)=O)C1
C 0.006 3.198 0.709
C -0.744 2.063 1.358
O -1.890 2.205 1.771
N -0.057 0.905 1.476
C -0.551 -0.272 2.149
N 0.628 -1.051 2.497
N 1.514 -1.256 1.404
C -1.279 0.048 3.485
N -2.706 -0.150 3.307
C -2.761 -1.302 2.431
C -1.697 -1.054 1.340
Cl -1.152 -2.668 0.731
C -2.348 -0.299 0.186
N -1.929 -0.024 -0.978
C -0.579 -0.321 -1.399
C -0.487 -1.388 -2.486
C 0.941 -1.202 -3.014
C 1.249 0.320 -2.821
C 2.508 0.497 -1.996
C 3.804 0.134 -2.676
O 2.487 0.909 -0.854
C 0.016 0.886 -2.120
H 0.989 2.906 0.348
H 0.111 3.993 1.445
H -0.593 3.584 -0.113
H 0.837 0.795 1.015
H 0.328 -1.931 2.901
H 1.327 -2.135 0.938
H 2.455 -1.260 1.769
H -1.049 1.050 3.830
H -0.913 -0.668 4.225
H -3.057 0.666 2.815
H -3.751 -1.454 2.005
H -2.490 -2.196 2.996
H -3.361 0.029 0.414
H 0.080 -0.607 -0.575
H -1.223 -1.161 -3.260
H -0.675 -2.393 -2.116
H 1.051 -1.514 -4.051
H 1.632 -1.804 -2.421
H 1.426 0.793 -3.789
H 4.603 0.050 -1.946
H 3.705 -0.790 -3.243
H 4.051 0.925 -3.387
H -0.719 1.236 -2.846
H 0.263 1.706 -1.453

Harmonic vibrations (cm^-1): 35, 44, 57, 76, 86, 97, 100, 110, 121, 150, 170, 175, 177, 200, 207, 226, 242, 263, 266, 286, 293, 317, 346, 363, 372, 385, 415, 449, 456, 512, 521, 525, 564, 576, 599, 602, 629, 648, 671, 696, 710, 723, 758, 781, 819, 837, 885, 893, 908, 923, 933, 951, 954, 966, 971, 996, 1008, 1012, 1018, 1028, 1034, 1057, 1066, 1077, 1082, 1103, 1118, 1125, 1140, 1151, 1159, 1194, 1204, 1206, 1210, 1255, 1282, 1294, 1302, 1303, 1314, 1319, 1332, 1336, 1345, 1352, 1366, 1373, 1399, 1407, 1413, 1434, 1474, 1481, 1484, 1486, 1489, 1490, 1496, 1498, 1504, 1511, 1513, 1552, 1664, 1700, 1720, 1758, 3038, 3040, 3043, 3049, 3050, 3052, 3054, 3061, 3074, 3093, 3107, 3115, 3121, 3124, 3137, 3150, 3159, 3160, 3162, 3485, 3499, 3501, 3536, 3595
Zero-point energy: 1029 kJ/mol
Entropy at 298.15 K (vibrations below 60 cm^-1 counted as 60): 642.7 J/(mol K)
Rotational constants (GHz): 0.413, 0.219, 0.196

### Nc1cscc1[N+](=O)[O-], C4H4N2O2S

13
Nc1cscc1[N+](=O)[O-]
N -0.634 -1.751 -0.372
C -0.511 -0.519 0.233
C -1.257 -0.081 1.300
S -0.761 1.459 1.861
C 0.454 1.581 0.697
C 0.474 0.468 -0.101
N 1.408 0.363 -1.191
O 2.234 1.252 -1.327
O 1.316 -0.615 -1.933
H -1.537 -2.182 -0.284
H -0.225 -1.808 -1.289
H -2.060 -0.606 1.789
H 1.098 2.439 0.617

Harmonic vibrations (cm^-1): 66, 174, 248, 257, 351, 382, 411, 471, 528, 552, 598, 625, 698, 747, 768, 824, 851, 892, 920, 1100, 1109, 1232, 1240, 1384, 1454, 1480, 1548, 1627, 1645, 3251, 3278, 3578, 3696
Zero-point energy: 227 kJ/mol
Entropy at 298.15 K (vibrations below 60 cm^-1 counted as 60): 367.0 J/(mol K)
Rotational constants (GHz): 2.471, 1.230, 0.822